# Computed reaction enthalpies from bond strengths (gas phase, 298.15 K, bond dissociation enthalpies in kJ/mol, from a machine-learned potential, ±2 kJ/mol)

CC(N)S(C)(=O)=O + OO -> CS(=O)(=O)C(N)CO + O
Broken: C-H in CC(N)S(C)(=O)=O 425.2, O-O in OO 209.5
Formed: C-O in CS(=O)(=O)C(N)CO 399.9, H-O in O 496.4
ΔH = 634.7 - 896.3 = -261.6 kJ/mol

CC(=O)Nc1cccc(C=CCC(C)C)c1 + CCl -> CC(=O)Nc1cccc(C)c1 + CC(C)CC=CCl
Broken: C-C in CC(=O)Nc1cccc(C=CCC(C)C)c1 490.2, C-Cl in CCl 349.7
Formed: C-C in CC(=O)Nc1cccc(C)c1 431.8, C-Cl in CC(C)CC=CCl 401.0
ΔH = 839.9 - 832.8 = 7.1 kJ/mol

CC(=O)NCC(=O)ON=CF + OO -> ON=CF + CC(=O)NCC(=O)OO
Broken: N-O in CC(=O)NCC(=O)ON=CF 230.0, O-O in OO 209.5
Formed: N-O in ON=CF 271.9, O-O in CC(=O)NCC(=O)OO 192.9
ΔH = 439.5 - 464.8 = -25.3 kJ/mol

O=C(O)Cc1cc(-c2ccco2)n[nH]1 + [H][H] -> CC(=O)O + c1coc(-c2cc[nH]n2)c1
Broken: C-C in O=C(O)Cc1cc(-c2ccco2)n[nH]1 449.5, H-H in [H][H] 435.4
Formed: C-H in CC(=O)O 412.6, C-H in c1coc(-c2cc[nH]n2)c1 501.0
ΔH = 884.9 - 913.6 = -28.7 kJ/mol

C=CC(Cl)SC=CCF + Br -> C=CC(Cl)SC=CBr + CF
Broken: C-C in C=CC(Cl)SC=CCF 427.3, Br-H in Br 364.7
Formed: C-Br in C=CC(Cl)SC=CBr 338.4, C-H in CF 422.7
ΔH = 792.0 - 761.1 = 30.9 kJ/mol

C#Cc1cnc(C2CC2)cn1 + ClCl -> ClC1CC1 + C#Cc1cnc(Cl)cn1
Broken: C-C in C#Cc1cnc(C2CC2)cn1 469.8, Cl-Cl in ClCl 242.0
Formed: C-Cl in ClC1CC1 383.8, C-Cl in C#Cc1cnc(Cl)cn1 387.5
ΔH = 711.8 - 771.3 = -59.5 kJ/mol